# Vibrations, calculated (gas phase, harmonic)

## O=[N+]([O-])c1csc(CNc2nnccc2Cl)c1, C9H7ClN4O2S

Frequencies (harmonic, cm-1): 20, 30, 46, 65, 121, 133, 143, 188, 207, 251, 280, 335, 352, 396, 405, 432, 455, 486, 519, 563, 576, 594, 624, 663, 692, 726, 746, 773, 794, 817, 852, 855, 873, 889, 959, 965, 981, 1065, 1077, 1098, 1110, 1174, 1184, 1194, 1230, 1301, 1307, 1376, 1380, 1422, 1437, 1445, 1475, 1508, 1536, 1574, 1590, 1597, 1631, 3080, 3137, 3204, 3220, 3238, 3268, 3623
Zero-point energy: 426.4 kJ/mol
Entropy at 298.15 K (vibrations below 60 cm^-1 counted as 60): 514.8 J/(mol K)
Rotational constants (GHz): 0.786, 0.192, 0.173

## CC(C)(C)[C@H]1C[C@H](C(C)(C)C)C(=O)O1, C12H22O2

Frequencies (harmonic, cm-1): 48, 64, 83, 102, 166, 208, 220, 228, 249, 257, 262, 277, 286, 298, 303, 323, 332, 372, 377, 390, 410, 449, 479, 499, 568, 586, 702, 742, 774, 792, 846, 879, 952, 953, 954, 954, 964, 964, 974, 984, 1027, 1035, 1040, 1055, 1071, 1089, 1112, 1182, 1194, 1228, 1249, 1260, 1264, 1286, 1311, 1315, 1324, 1353, 1379, 1393, 1402, 1404, 1405, 1407, 1431, 1434, 1484, 1488, 1492, 1492, 1496, 1498, 1501, 1513, 1514, 1516, 1520, 1528, 1530, 1828, 3024, 3028, 3030, 3030, 3033, 3034, 3037, 3057, 3079, 3096, 3100, 3101, 3103, 3104, 3106, 3108, 3110, 3112, 3119, 3132, 3133, 3145
Zero-point energy: 850.2 kJ/mol
Entropy at 298.15 K (vibrations below 60 cm^-1 counted as 60): 510.1 J/(mol K)
Rotational constants (GHz): 1.259, 0.445, 0.394

## CC(C)(C)[C@H]1C[C@@H](C(C)(C)C)C(=O)O1, C12H22O2

Frequencies (harmonic, cm-1): 44, 52, 85, 104, 163, 207, 218, 231, 242, 253, 260, 266, 276, 290, 307, 318, 328, 366, 376, 386, 408, 440, 483, 528, 545, 602, 640, 728, 778, 796, 839, 903, 952, 953, 953, 956, 965, 965, 984, 990, 1032, 1036, 1045, 1049, 1072, 1099, 1124, 1179, 1195, 1226, 1250, 1263, 1269, 1286, 1305, 1314, 1322, 1361, 1375, 1399, 1402, 1403, 1404, 1408, 1430, 1434, 1484, 1487, 1492, 1492, 1496, 1499, 1502, 1512, 1514, 1516, 1516, 1529, 1531, 1833, 3004, 3007, 3024, 3026, 3028, 3031, 3033, 3038, 3071, 3095, 3100, 3100, 3101, 3104, 3107, 3108, 3112, 3124, 3124, 3127, 3133, 3142
Zero-point energy: 849.4 kJ/mol
Entropy at 298.15 K (vibrations below 60 cm^-1 counted as 60): 512.3 J/(mol K)
Rotational constants (GHz): 1.268, 0.428, 0.377

## C[S@](=O)CC(=O)/C=C(/O)C#N, C6H7NO3S

Frequencies (harmonic, cm-1): 24, 27, 75, 120, 141, 175, 210, 219, 269, 295, 309, 356, 366, 381, 435, 532, 614, 650, 686, 709, 753, 802, 870, 884, 951, 954, 994, 1073, 1136, 1195, 1227, 1252, 1311, 1341, 1421, 1444, 1448, 1474, 1672, 1740, 2272, 3049, 3069, 3144, 3157, 3162, 3214, 3824
Zero-point energy: 331.5 kJ/mol
Entropy at 298.15 K (vibrations below 60 cm^-1 counted as 60): 457.9 J/(mol K)
Rotational constants (GHz): 1.841, 0.545, 0.474